# Calculated bond lengths and angles of COC(CCC#N)(OC)S(C)(=O)=O (gas phase, atoms numbered as in the SMILES, hydrogens last)

| bond | length (Å) |
| --- | --- |
| C1-O2 | 1.425 |
| O2-C3 | 1.383 |
| C3-C4 | 1.522 |
| C4-C5 | 1.531 |
| C5-C6 | 1.462 |
| C6#N7 | 1.156 |
| C3-O8 | 1.395 |
| O8-C9 | 1.427 |
| C3-S10 | 1.867 |
| S10-C11 | 1.767 |
| S10=O12 | 1.435 |
| S10=O13 | 1.435 |

| angle | value (degrees) |
| --- | --- |
| C1-O2-C3 | 117.3 |
| O2-C3-C4 | 106.6 |
| O2-C3-O8 | 113.4 |
| O2-C3-S10 | 112.7 |
| C4-C3-O8 | 113.6 |
| C4-C3-S10 | 108.0 |
| O8-C3-S10 | 102.5 |
| C3-C4-C5 | 113.1 |
| C4-C5-C6 | 110.1 |
| C5-C6-N7 | 178.2 |
| C3-O8-C9 | 115.2 |
| C3-S10-C11 | 106.1 |
| C3-S10-O12 | 106.7 |
| C3-S10-O13 | 107.1 |